Calculated vibrations of C=CCC(=O)N(C)CS, C6H11NOS (gas phase, harmonic)

Harmonic vibrations (cm^-1): 68, 78, 97, 118, 148, 178, 192, 311, 338, 373, 407, 470, 495, 564, 598, 693, 721, 789, 809, 930, 948, 967, 988, 1022, 1050, 1088, 1143, 1155, 1202, 1251, 1314, 1326, 1332, 1364, 1441, 1455, 1462, 1480, 1493, 1496, 1536, 1692, 1714, 2698, 3030, 3048, 3094, 3096, 3100, 3141, 3158, 3172, 3182, 3236
Zero-point energy: 103.3 kcal/mol
Entropy at 298.15 K (vibrations below 60 cm^-1 counted as 60): 425.0 J/(mol K)
Rotational constants (GHz): 2.013, 0.935, 0.910